Computed tautomers (isolated molecules, 298.15 K, machine-learned potential, ±1.5 kJ/mol):

tautomer A,tautomer B,ΔH (A to B) (kJ/mol),ΔG (A to B) (kJ/mol)
OCc1ccc(O)nc1,O=c1ccc(CO)c[nH]1,2,2
Oc1ccc(Br)cn1,O=c1ccc(Br)c[nH]1,9,8
Oc1ccc(Br)nc1,O=C1C=CC(Br)=NC1,68,65